**Proton affinities of C=C(COC=CC(C)C)Oc1ccccc1, computed (isolated molecules, 298.15 K, machine-learned potential, ±0.03 eV)**

ion formed: atom; proton affinity (eV)
C=C(C[OH+]C=CC(C)C)Oc1ccccc1: O; 8.623
C=C(COC=CC(C)C)[OH+]c1ccccc1: O; 8.515